**Computed geometry of CNS(=O)(=O)c1nnnn1C(=O)O[C@@H](OC(F)(F)F)C(C)(C)C, C9H14F3N5O5S (gas phase, Å, at the energy minimum)**

37
CNS(=O)(=O)c1nnnn1C(=O)O[C@@H](OC(F)(F)F)C(C)(C)C C9H14F3N5O5S
S 2.21 0.65 0.90
H 4.51 -0.90 1.09
C -1.98 0.38 1.80
H 3.87 1.97 1.47
H 5.63 0.31 1.72
C 0.08 0.28 -1.85
C 4.82 0.14 1.02
H -4.17 -1.02 -0.49
O -0.48 0.03 -2.87
H -3.15 1.17 -1.37
C -0.66 -2.89 -0.43
H -1.88 -0.98 -1.39
O 2.01 -0.75 0.95
O 1.32 1.59 1.50
C -3.78 -0.79 0.50
H 5.15 0.36 0.01
H -1.97 2.03 -0.37
F 0.35 -2.56 -1.24
H -4.54 -0.25 1.05
O -0.31 0.09 -0.60
H -1.77 -0.54 2.35
H -3.64 1.88 0.17
N 1.89 1.41 -2.96
N 3.32 1.71 -1.33
H -2.73 0.94 2.35
N 3.04 1.89 -2.66
H -3.58 -1.73 1.02
N 1.37 0.89 -1.82
O -1.10 -1.85 0.31
N 3.69 0.98 1.42
F -1.63 -3.38 -1.21
H -1.06 0.97 1.75
C -2.83 1.36 -0.34
C -1.50 -0.71 -0.41
F -0.26 -3.84 0.39
C -2.52 0.07 0.41
C 2.28 1.10 -0.83

Rotational constants (GHz): 0.354, 0.185, 0.180